# Geometry and vibrations of C#CCCC(=O)CC#C, C8H8O (computed, gas phase, Å, at the energy minimum)

17
C#CCCC(=O)CC#C C8H8O
C -1.24 -1.93 -1.58
H -0.66 0.59 -0.70
C 0.25 1.79 1.85
C -0.64 1.88 2.65
H 0.70 -2.15 -0.82
O 2.35 -0.12 -0.31
H -0.53 -0.51 0.64
H 0.57 -1.06 -2.17
C 1.31 0.37 0.06
C -0.04 -0.20 -0.29
H -3.30 -2.75 -2.05
C 0.07 -1.38 -1.26
C 1.34 1.66 0.89
H 1.28 2.48 0.17
H 2.31 1.72 1.37
H -1.43 1.97 3.36
C -2.34 -2.36 -1.83

Harmonic vibrations (cm^-1): 32, 70, 79, 94, 153, 242, 314, 325, 331, 442, 485, 519, 618, 646, 651, 651, 665, 740, 833, 879, 968, 991, 1039, 1072, 1146, 1178, 1238, 1305, 1315, 1318, 1409, 1453, 1457, 1484, 1776, 2177, 2181, 3040, 3047, 3068, 3084, 3111, 3114, 3462, 3465
Zero-point energy: 344.9 kJ/mol
Entropy at 298.15 K (vibrations below 60 cm^-1 counted as 60): 417.2 J/(mol K)
Rotational constants (GHz): 2.542, 0.876, 0.669